## Computed conformers (gas phase, atoms numbered as in the SMILES, hydrogens last, ±0.1 kcal/mol)

### CCCC(=O)/C=C(/O)OC(F)(F)F

conformer  shape                                                                                         energy above the lowest (kcal/mol)
1          C1-C2-C3-C4 180°; C2-C3-C4-O5 1°; C3-C4-C6-C7 -2°; C6-C7-O8-H22 -10°; C6-C7-O9-C10 133°       0.00
2          C1-C2-C3-C4 72°; C2-C3-C4-O5 10°; C3-C4-C6-C7 173°; C6-C7-O8-H22 175°; C6-C7-O9-C10 102°      0.63
3          C1-C2-C3-C4 180°; C2-C3-C4-O5 1°; C3-C4-C6-C7 -2°; C6-C7-O8-H22 161°; C6-C7-O9-C10 120°       0.64
4          C1-C2-C3-C4 179°; C2-C3-C4-O5 -3°; C3-C4-C6-C7 -174°; C6-C7-O8-H22 -177°; C6-C7-O9-C10 -101°  0.67
5          C1-C2-C3-C4 -72°; C2-C3-C4-O5 -7°; C3-C4-C6-C7 5°; C6-C7-O8-H22 1°; C6-C7-O9-C10 -180°        0.89

### CCCC(=O)/C=C(/O)[Si](C)(C)C

conformer  shape                                                                                         energy above the lowest (kcal/mol)
1          C1-C2-C3-C4 72°; C2-C3-C4-O5 15°; C3-C4-C6-C7 -178°; C6-C7-O8-H21 -180°; C6-C7-Si9-C10 180°   0.00
2          C1-C2-C3-C4 -179°; C2-C3-C4-O5 1°; C3-C4-C6-C7 -179°; C6-C7-O8-H21 -180°; C6-C7-Si9-C10 66°   0.05
3          C1-C2-C3-C4 -61°; C2-C3-C4-O5 108°; C3-C4-C6-C7 174°; C6-C7-O8-H21 179°; C6-C7-Si9-C10 -177°  0.41
4          C1-C2-C3-C4 178°; C2-C3-C4-O5 97°; C3-C4-C6-C7 177°; C6-C7-O8-H21 180°; C6-C7-Si9-C10 -65°    0.59

### CN(C)/C(O)=C/C(=O)CB(O)O

conformer  shape                                                                                                                                                            energy above the lowest (kcal/mol)
1          C1-N2-C4-O5 -8°; N2-C4-O5-H19 -179°; C4-C6-C7-O8 0°; C6-C7-C9-B10 133°; C7-C9-B10-O11 -154°; hydrogen bond O5-H···O8 1.49 Å; hydrogen bond O12-H···O8 1.89 Å     0.00
2          C1-N2-C4-O5 6°; N2-C4-O5-H19 179°; C4-C6-C7-O8 0°; C6-C7-C9-B10 134°; C7-C9-B10-O11 -154°; hydrogen bond O5-H···O8 1.49 Å; hydrogen bond O12-H···O8 1.88 Å       0.00
3          C1-N2-C4-O5 -177°; N2-C4-O5-H19 -179°; C4-C6-C7-O8 -1°; C6-C7-C9-B10 -129°; C7-C9-B10-O11 152°; hydrogen bond O5-H···O8 1.49 Å; hydrogen bond O12-H···O8 1.90 Å  2.87
4          C1-N2-C4-O5 -178°; N2-C4-O5-H19 -180°; C4-C6-C7-O8 -1°; C6-C7-C9-B10 74°; C7-C9-B10-O11 -24°; hydrogen bond O5-H···O8 1.47 Å                                     5.97

### CN(C)/C(O)=C\C(=O)CCN

conformer  shape                                                                                          energy above the lowest (kcal/mol)
1          C1-N2-C4-O5 47°; N2-C4-O5-H18 27°; C4-C6-C7-O8 10°; C6-C7-C9-C10 178°; C7-C9-C10-N11 -65°      0.00
2          C1-N2-C4-O5 48°; N2-C4-O5-H18 26°; C4-C6-C7-O8 8°; C6-C7-C9-C10 -174°; C7-C9-C10-N11 66°       0.21
3          C1-N2-C4-O5 -155°; N2-C4-O5-H18 27°; C4-C6-C7-O8 5°; C6-C7-C9-C10 -98°; C7-C9-C10-N11 -66°     1.61
4          C1-N2-C4-O5 155°; N2-C4-O5-H18 -27°; C4-C6-C7-O8 -7°; C6-C7-C9-C10 -180°; C7-C9-C10-N11 -179°  2.35

### CN(C)/C(O)=C/C(=O)CN

conformer  shape                                                                                                                        energy above the lowest (kcal/mol)
1          C1-N2-C4-O5 -7°; N2-C4-O5-H17 -179°; C4-C6-C7-O8 1°; C6-C7-C9-N10 -160°; C7-C9-N10-H21 68°; hydrogen bond O5-H···O8 1.50 Å   0.00
2          C1-N2-C4-O5 178°; N2-C4-O5-H17 179°; C4-C6-C7-O8 1°; C6-C7-C9-N10 -156°; C7-C9-N10-H21 69°; hydrogen bond O5-H···O8 1.49 Å   0.02
3          C1-N2-C4-O5 -10°; N2-C4-O5-H17 -179°; C4-C6-C7-O8 0°; C6-C7-C9-N10 16°; C7-C9-N10-H21 -168°; hydrogen bond O5-H···O8 1.46 Å  0.64
4          C1-N2-C4-O5 176°; N2-C4-O5-H17 179°; C4-C6-C7-O8 -1°; C6-C7-C9-N10 151°; C7-C9-N10-H21 154°; hydrogen bond O5-H···O8 1.50 Å  0.78

### CN(C)/C(O)=C/C(=O)C[Si](C)(C)C

conformer  shape                                                                                                                            energy above the lowest (kcal/mol)
1          C1-N2-C4-O5 -11°; N2-C4-O5-H20 -179°; C4-C6-C7-O8 0°; C6-C7-C9-Si10 93°; C7-C9-Si10-C11 54°; hydrogen bond O5-H···O8 1.46 Å      0.00
2          C1-N2-C4-O5 177°; N2-C4-O5-H20 179°; C4-C6-C7-O8 0°; C6-C7-C9-Si10 91°; C7-C9-Si10-C11 -69°; hydrogen bond O5-H···O8 1.46 Å      0.05
3          C1-N2-C4-O5 12°; N2-C4-O5-H20 178°; C4-C6-C7-O8 1°; C6-C7-C9-Si10 102°; C7-C9-Si10-C11 69°; hydrogen bond O5-H···O8 1.47 Å       0.06
4          C1-N2-C4-O5 -178°; N2-C4-O5-H20 -179°; C4-C6-C7-O8 -1°; C6-C7-C9-Si10 -108°; C7-C9-Si10-C11 45°; hydrogen bond O5-H···O8 1.45 Å  0.12